Deprotonation enthalpy by substituent, computed (isolated molecules, 298.15 K, ±0.6 kcal/mol):

substituent,molecule,product,deprotonation enthalpy (kcal/mol)
nitro,CCc1cccc(S(=O)(=O)NC[N+](=O)[O-])c1,CCc1cccc(S(=O)(=O)N[CH-][N+](=O)[O-])c1,337.3
formyl,CCc1cccc(S(=O)(=O)NCC=O)c1,CCc1cccc(S(=O)(=O)N[CH-]C=O)c1,339.3
acetyl,CCc1cccc(S(=O)(=O)NCC(C)=O)c1,CCc1cccc(S(=O)(=O)N[CH-]C(C)=O)c1,342.6
carboxy,CCc1cccc(S(=O)(=O)NCC(=O)O)c1,CCc1cccc(S(=O)(=O)N[CH-]C(=O)O)c1,347.0
methylsulfonyl,CCc1cccc(S(=O)(=O)NCS(C)(=O)=O)c1,CCc1cccc(S(=O)(=O)N[CH-]S(C)(=O)=O)c1,350.5
methoxycarbonyl,CCc1cccc(S(=O)(=O)NCC(=O)OC)c1,CCc1cccc(S(=O)(=O)N[CH-]C(=O)OC)c1,351.4
cyano,CCc1cccc(S(=O)(=O)NCC#N)c1,CCc1cccc(S(=O)(=O)N[CH-]C#N)c1,351.6
carbamoyl,CCc1cccc(S(=O)(=O)NCC(N)=O)c1,CCc1cccc(S(=O)(=O)N[CH-]C(N)=O)c1,353.9